## Calculated reaction enthalpies from bond strengths (isolated molecules, 298.15 K, bond dissociation enthalpies in kJ/mol, ±3 kJ/mol)

CCc1nc2ccc([N+](=O)[O-])cc2[nH]1 + Br → CBr + Cc1nc2ccc([N+](=O)[O-])cc2[nH]1
Broken: C-C in CCc1nc2ccc([N+](=O)[O-])cc2[nH]1 329.2, Br-H in Br 364.7
Formed: C-Br in CBr 293.5, C-H in Cc1nc2ccc([N+](=O)[O-])cc2[nH]1 381.5
ΔH = 693.9 - 675.0 = 18.9 kJ/mol